A relaxed molecule: computed positions (Å); atoms in the order of the SMILES, hydrogens last

**CC#CCN(C)N=O**

| atom | x (Å) | y (Å) | z (Å) |
| --- | --- | --- | --- |
| C1 | 2.075 | 1.440 | 1.979 |
| C2 | 1.348 | 1.030 | 0.782 |
| C3 | 0.759 | 0.685 | -0.213 |
| C4 | 0.018 | 0.252 | -1.398 |
| N5 | -0.853 | -0.872 | -1.121 |
| C6 | -1.915 | -0.813 | -0.138 |
| N7 | -0.548 | -2.013 | -1.719 |
| O8 | -1.266 | -2.953 | -1.402 |
| H9 | 3.019 | 0.906 | 2.057 |
| H10 | 1.489 | 1.230 | 2.871 |
| H11 | 2.285 | 2.508 | 1.952 |
| H12 | 0.696 | -0.081 | -2.181 |
| H13 | -0.574 | 1.081 | -1.789 |
| H14 | -1.976 | 0.208 | 0.227 |
| H15 | -2.855 | -1.116 | -0.592 |
| H16 | -1.701 | -1.491 | 0.686 |